# Proton affinities of N#CCCCCCCO, calculated (gas phase, 298.15 K, ±0.02 eV)

ion formed	atom	proton affinity (eV)
N#CCCCCCC[OH2+]	O	9.075
[NH+]#CCCCCCCO	N	8.514